## Electron affinities of radicals, calculated (isolated molecules, 298.15 K, machine-learned potential, ±2 kJ/mol)

radical,anion,electron affinity (kJ/mol)
COC(=O)[CH]OC(=O)O,COC(=O)[CH-]OC(=O)O,184
COC(=O)COC([O])=O,COC(=O)COC(=O)[O-],382